Computed vibrations of O=C(O)C/C=C\C(=O)CCc1ccccc1, C13H14O3 (gas phase, harmonic)

Vibrational wavenumbers, cm⁻¹: 16, 36, 38, 64, 84, 111, 158, 173, 183, 224, 307, 334, 357, 398, 411, 465, 477, 500, 560, 590, 628, 634, 698, 714, 758, 765, 781, 800, 850, 859, 864, 904, 909, 941, 972, 980, 990, 1009, 1014, 1018, 1020, 1047, 1050, 1100, 1136, 1172, 1174, 1197, 1201, 1227, 1246, 1262, 1304, 1306, 1328, 1345, 1367, 1370, 1438, 1448, 1486, 1488, 1491, 1498, 1533, 1632, 1653, 1655, 1717, 1836, 3056, 3060, 3078, 3107, 3123, 3147, 3164, 3167, 3173, 3185, 3188, 3198, 3210, 3480
Zero-point energy: 643.8 kJ/mol
Entropy at 298.15 K (vibrations below 60 cm^-1 counted as 60): 510.7 J/(mol K)
Rotational constants (GHz): 0.844, 0.338, 0.289